**Geometry (computed, isolated molecules, Å, at the energy minimum)**

**OCC[C@H](CS)c1scnc1C(F)F, C8H11F2NOS2**

25
C8H11F2NOS2
H 0.3847 -1.2430 0.0370
H 1.7689 0.4745 2.9816
C 0.7593 -0.2638 -0.2694
H 0.8559 -0.9309 2.4391
H 0.8740 -0.6866 -2.3935
C -1.7654 0.2600 -0.5387
S 2.8186 -1.7507 -1.4812
C 1.6364 0.2944 0.8533
C 1.5499 -0.4608 -1.5714
N -2.6598 1.2407 -0.8850
H -0.8787 0.3869 2.1329
O -0.1303 0.8928 2.4556
C 1.0460 0.1287 2.2443
H 2.0860 0.4546 -1.8283
H 1.9689 -2.7829 -1.4326
S -0.3086 2.2343 -1.0559
C -0.4389 0.5942 -0.5612
H -2.5028 3.2453 -1.4916
H 2.5914 -0.2353 0.8287
C -2.3150 -1.0573 -0.1125
F -1.9764 -1.3109 1.1936
C -2.0194 2.3315 -1.1851
F -1.7875 -2.0801 -0.8369
H 1.8404 1.3530 0.6715
H -3.3976 -1.0887 -0.1943

Rotational constants (GHz): 0.606, 0.411, 0.391

**OCC[C@H](Cl)N(CO)c1nnon1, C5H9ClN4O3**

22
C5H9ClN4O3
H 1.1139 -3.1798 1.4387
H 1.7997 -1.1257 0.2985
C 0.4465 -2.7349 0.6972
H 2.0029 0.7133 -0.9157
N -3.0965 2.2706 -0.5380
O -2.3008 3.3812 -0.4220
H 0.6030 -0.7796 1.5450
N 0.0123 0.8561 -0.4148
C 0.7547 -1.2596 0.5769
H 1.3734 2.7123 0.9389
C -0.1581 -0.5589 -0.4125
H 0.6065 -3.2337 -0.2602
Cl 0.1321 -1.2281 -2.0852
N -0.9889 2.9844 -0.3479
H -1.1725 -3.7660 1.0597
H -1.1956 -0.7898 -0.2013
O -0.9102 -2.8460 1.1058
O 1.8386 1.9072 0.6963
C 1.3215 1.4644 -0.5301
N -2.3692 1.2449 -0.5476
C -1.0619 1.6828 -0.4384
H 1.2484 2.2851 -1.2432

Rotational constants (GHz): 0.977, 0.452, 0.402

**OCCC(F)(F)[C@H]1CC[C@H](Cl)S[C@H]1/C=N\O, C9H14ClF2NO2S**

30
C9H14ClF2NO2S
H 0.7819 0.7902 -0.5349
H 0.2796 2.8844 -2.6128
H 1.8615 -1.2127 0.2884
H -1.4719 2.1322 2.0959
N 0.8436 -3.0674 1.8558
H -1.7189 -0.0594 0.9779
H -1.6187 1.2496 -0.1840
H -0.7767 -1.9585 1.6356
C 0.2084 0.9848 2.7208
H -0.5623 1.2794 -4.0784
C 0.9922 -0.8297 0.8189
C -0.1634 1.0436 -3.0901
Cl 0.6989 2.1626 3.9649
H 0.0112 2.4576 1.1974
H 2.4957 -3.9117 1.9365
S 1.7357 0.2444 2.0960
H 0.8751 0.7246 -3.2082
F -1.1808 -1.7938 -0.9356
H -0.3797 0.2300 3.2399
C 0.1331 0.0079 -0.1380
O 2.2220 -3.0525 1.6094
H -1.1814 -0.8314 -3.2415
C -1.0468 0.6896 0.5534
F 0.7735 -1.4635 -1.8510
H -1.9455 0.3193 -2.1514
C -0.5982 1.6668 1.6369
C -0.9861 -0.0727 -2.4838
O -0.2532 2.1813 -2.2381
C 0.2896 -1.9867 1.4612
C -0.3183 -0.8081 -1.3409

Rotational constants (GHz): 0.522, 0.325, 0.231

**OCCC(F)(F)[C@H]1CC[C@H](Cl)S[C@@H]1/C=N\O, C9H14ClF2NO2S**

30
C9H14ClF2NO2S
H 3.5981 -1.1093 -1.6760
C -1.0090 -0.3605 0.0401
C -1.2128 1.8862 -1.9978
C -0.6422 -1.0921 1.3325
H -2.5016 2.7348 -0.5345
Cl -2.0184 2.6935 -3.3648
C -1.4844 1.0589 0.3581
O 2.1319 0.5992 1.0804
C 0.6827 -1.6388 -1.3918
F -1.8153 -1.2059 2.0388
H -0.3557 2.5057 -1.7378
N 1.9142 -1.9001 -1.5963
H 0.2875 -1.1706 3.1873
H -2.1879 1.0242 1.1890
C -2.1601 1.7407 -0.8275
H 2.0406 -1.4679 1.2715
O 2.7418 -0.7695 -1.4058
H 0.8595 0.3792 -0.7411
H -3.0306 1.1694 -1.1529
C 1.8346 -0.5618 1.8443
C 0.3870 -0.5433 2.3005
H 2.6372 0.3145 0.3132
F -0.2917 -2.3803 1.0195
H 0.0305 -2.4908 -1.5340
C 0.0818 -0.3147 -1.0384
H -0.6252 1.6533 0.6810
H -1.8493 -0.9385 -0.3566
H 0.1087 0.4708 2.5849
H 2.4718 -0.5778 2.7301
S -0.6239 0.2918 -2.6161

Rotational constants (GHz): 0.598, 0.302, 0.250

**OCCC(F)(F)[C@H]1CC[C@@H](Cl)S[C@@H]1/C=N/O, C9H14ClF2NO2S**

30
C9H14ClF2NO2S
H -0.6476 3.4943 1.8608
C 0.2468 -3.3450 0.1165
C 1.4278 -1.1266 0.4998
H 2.0383 3.1682 1.1343
C 1.5729 -2.6078 0.1819
C -0.8474 -0.9144 -0.5759
C -0.1031 1.6511 0.9250
O -3.5403 0.9305 -2.1028
H 2.4189 -0.6802 0.5490
C 0.6300 1.1288 -0.2881
H 0.3886 -4.3825 -0.1736
O 1.3530 3.4494 1.7432
H 1.0382 -0.5144 -1.5280
H 0.2256 1.1042 1.8087
H -1.4743 -0.1171 -2.5827
H -1.2974 -0.8665 0.4169
F 0.1498 1.7645 -1.4016
H -1.1638 1.4484 0.7700
C 0.5913 -0.3763 -0.5389
C 0.1023 3.1435 1.1559
C -1.7432 -0.1984 -1.5330
N -2.8219 0.3044 -1.0820
H -0.0396 3.6881 0.2196
Cl -0.4964 -3.4065 1.7593
S -0.8746 -2.6597 -1.1016
H 2.1971 -3.0844 0.9380
H 0.9738 -1.0171 1.4868
H 2.0607 -2.7354 -0.7869
H -4.3211 1.2503 -1.6454
F 1.9556 1.5067 -0.2251

Rotational constants (GHz): 0.512, 0.307, 0.234

**OCC[C@H](F)Sc1ccccc1, C9H11FOS**

23
C9H11FOS
O -2.0904 -3.3892 -0.4419
H 1.2466 0.5497 2.0854
H -0.7592 -1.4389 -1.5127
C 0.9435 2.5133 1.2569
C 1.4804 0.5578 -0.0458
F 0.0178 -1.7432 1.6689
C 1.2274 1.1543 1.1905
H -3.0595 -1.5572 -0.5854
C 1.4741 1.3322 -1.2051
H -1.0248 -0.2556 -0.2291
C -0.9362 -1.3211 -0.4436
C 1.2089 2.6957 -1.1295
S 1.8393 -1.1741 -0.1523
H 1.6722 0.8624 -2.1582
C -2.2212 -2.0240 -0.0627
H -2.8390 -3.8754 -0.0955
H 0.7363 2.9696 2.2144
C 0.2508 -1.8877 0.3019
H 0.3608 -2.9537 0.1078
H 1.2052 3.2917 -2.0312
C 0.9352 3.2857 0.0992
H -2.3876 -1.9351 1.0124
H 0.7193 4.3431 0.1558

Rotational constants (GHz): 1.468, 0.458, 0.438